Reaction enthalpies from bond strengths, computed (gas phase, 298.15 K, bond dissociation enthalpies in kcal/mol, ±0.6 kcal/mol)

COCC(OC(C)=O)OC(C)=O + chlorine (ClCl) -> CC(=O)OC(Cl)OC(C)=O + COCCl
Broken: C-C in COCC(OC(C)=O)OC(C)=O 88.6, Cl-Cl in chlorine (ClCl) 57.8
Formed: C-Cl in CC(=O)OC(Cl)OC(C)=O 83.4, C-Cl in COCCl 83.4
ΔH = 146.4 - 166.8 = -20.4 kcal/mol

CC(=O)OCCc1ccc(C#N)cc1 + hydrogen chloride (Cl) -> CC(=O)OCCc1ccc(Cl)cc1 + hydrogen cyanide (C#N)
Broken: C-C in CC(=O)OCCc1ccc(C#N)cc1 134.1, Cl-H in hydrogen chloride (Cl) 103.0
Formed: C-Cl in CC(=O)OCCc1ccc(Cl)cc1 97.1, C-H in hydrogen cyanide (C#N) 126.3
ΔH = 237.1 - 223.4 = 13.7 kcal/mol

CCC1COC(N)C1 + chlorine (ClCl) -> hydrogen chloride (Cl) + CCC1CC(N)OC1Cl
Broken: H-C in CCC1COC(N)C1 93.1, Cl-Cl in chlorine (ClCl) 57.8
Formed: H-Cl in hydrogen chloride (Cl) 103.0, C-Cl in CCC1CC(N)OC1Cl 84.7
ΔH = 150.9 - 187.7 = -36.8 kcal/mol